# Bond dissociation enthalpy by substituent (computed, gas phase, 298.15 K, ±0.5 kcal/mol)

substituent,molecule,product,bond dissociation enthalpy (kcal/mol)
tert-butyl,CC(O)CC(C)(C)C,C[C](O)CC(C)(C)C + [H],92.9
fluoro,CC(O)CF,C[C](O)CF + [H],94.5
difluoromethyl,CC(O)CC(F)F,C[C](O)CC(F)F + [H],94.5
methoxy,COCC(C)O,COC[C](C)O + [H],94.1
methoxycarbonyl,COC(=O)CC(C)O,COC(=O)C[C](C)O + [H],93.7
phenyl,CC(O)Cc1ccccc1,C[C](O)Cc1ccccc1 + [H],94.3
ethynyl,C#CCC(C)O,C#CC[C](C)O + [H],94.7
chloro,CC(O)CCl,C[C](O)CCl + [H],93.3
carbamoyl,CC(O)CC(N)=O,C[C](O)CC(N)=O + [H],93.1
2-oxopropyl,CC(=O)CCC(C)O,C[C](O)CCC(C)=O + [H],91.8
2-hydroxyethyl,CC(O)CCCO,C[C](O)CCCO + [H],94.2
H,CC(C)O,C[C](C)O + [H],94.0
isopropenyl,C=C(C)CC(C)O,C=C(C)C[C](C)O + [H],93.4
carboxymethyl,CC(O)CCC(=O)O,C[C](O)CCC(=O)O + [H],92.6
benzyl,CC(O)CCc1ccccc1,C[C](O)CCc1ccccc1 + [H],94.0
dimethylamino,CC(O)CN(C)C,C[C](O)CN(C)C + [H],92.4

substituent,molecule,product,bond dissociation enthalpy (kcal/mol)
acetoxy,CC(=O)OCCCCC(C)C,[CH2]CCOC(C)=O + [CH2]C(C)C,89.1
isopropyl,CC(C)CCCCC(C)C,[CH2]C(C)C + [CH2]CCC(C)C,88.7
acetamido,CC(=O)NCCCCC(C)C,[CH2]CCNC(C)=O + [CH2]C(C)C,88.5
diazomethyl,CC(C)CCCCC=[N+]=[N-],[CH2]C(C)C + [CH2]CCC=[N+]=[N-],88.9
vinyl,C=CCCCCC(C)C,[CH2]CCC=C + [CH2]C(C)C,88.7
ethynyl,C#CCCCCC(C)C,C#CCC[CH2] + [CH2]C(C)C,88.9
carbamoyl,CC(C)CCCCC(N)=O,[CH2]C(C)C + [CH2]CCC(N)=O,89.2
mercapto,CC(C)CCCCS,[CH2]C(C)C + [CH2]CCS,88.6
methylsulfonyl,CC(C)CCCCS(C)(=O)=O,[CH2]C(C)C + [CH2]CCS(C)(=O)=O,89.2
bromo,CC(C)CCCCBr,[CH2]C(C)C + [CH2]CCBr,89.1
methyl,CCCCCC(C)C,[CH2]CCC + [CH2]C(C)C,88.5
fluoro,CC(C)CCCCF,[CH2]C(C)C + [CH2]CCF,88.9
carboxy,CC(C)CCCCC(=O)O,[CH2]C(C)C + [CH2]CCC(=O)O,89.0
dimethylamino,CC(C)CCCCN(C)C,[CH2]C(C)C + [CH2]CCN(C)C,88.3
tert-butyl,CC(C)CCCCC(C)(C)C,[CH2]C(C)C + [CH2]CCC(C)(C)C,88.8
formyl,CC(C)CCCCC=O,[CH2]C(C)C + [CH2]CCC=O,88.7
methoxycarbonyl,COC(=O)CCCCC(C)C,[CH2]CCC(=O)OC + [CH2]C(C)C,89.2
ethyl,CCCCCCC(C)C,[CH2]CCCC + [CH2]C(C)C,88.0
cyclopropyl,CC(C)CCCCC1CC1,[CH2]C(C)C + [CH2]CCC1CC1,88.6
methylthio,CSCCCCC(C)C,[CH2]CCSC + [CH2]C(C)C,88.6
nitrooxy,CC(C)CCCCO[N+](=O)[O-],[CH2]C(C)C + [CH2]CCO[N+](=O)[O-],89.3
nitro,CC(C)CCCC[N+](=O)[O-],[CH2]C(C)C + [CH2]CC[N+](=O)[O-],89.5
trifluoromethyl,CC(C)CCCCC(F)(F)F,[CH2]C(C)C + [CH2]CCC(F)(F)F,89.1
hydroxymethyl,CC(C)CCCCCO,[CH2]C(C)C + [CH2]CCCO,88.6
methoxy,COCCCCC(C)C,[CH2]CCOC + [CH2]C(C)C,88.9
phenyl,CC(C)CCCCc1ccccc1,[CH2]C(C)C + [CH2]CCc1ccccc1,88.8
cyano,CC(C)CCCCC#N,[CH2]C(C)C + [CH2]CCC#N,89.3
chloro,CC(C)CCCCCl,[CH2]C(C)C + [CH2]CCCl,89.1
hydroxy,CC(C)CCCCO,[CH2]C(C)C + [CH2]CCO,88.7
amino,CC(C)CCCCN,[CH2]C(C)C + [CH2]CCN,88.5
benzyl,CC(C)CCCCCc1ccccc1,[CH2]C(C)C + [CH2]CCCc1ccccc1,88.5
aminomethyl,CC(C)CCCCCN,[CH2]C(C)C + [CH2]CCCN,88.7
acetyl,CC(=O)CCCCC(C)C,[CH2]CCC(C)=O + [CH2]C(C)C,88.8
H,CCCCC(C)C,[CH2]CC + [CH2]C(C)C,88.6

substituent,molecule,product,bond dissociation enthalpy (kcal/mol)
carbamoyl,CC(=O)CC(O)(C#N)C(N)=O,CC(=O)[CH]C(O)(C#N)C(N)=O + [H],95.0
H,CC(=O)CC(O)C#N,CC(=O)[CH]C(O)C#N + [H],96.0
trifluoromethoxy,CC(=O)CC(O)(C#N)OC(F)(F)F,CC(=O)[CH]C(O)(C#N)OC(F)(F)F + [H],98.1
trimethylsilyl,CC(=O)CC(O)(C#N)[Si](C)(C)C,CC(=O)[CH]C(O)(C#N)[Si](C)(C)C + [H],91.5
vinyl,C=CC(O)(C#N)CC(C)=O,C=CC(O)(C#N)[CH]C(C)=O + [H],96.3
chloromethyl,CC(=O)CC(O)(C#N)CCl,CC(=O)[CH]C(O)(C#N)CCl + [H],96.0